A distorted molecule: calculated positions (Å) and forces (eV/Å, ±0.009); atoms in the order of the SMILES, hydrogens last

**C=C(C)COC(=O)/C=C\C(=O)O**

Energy above the relaxed shape: 5.285 eV

atom	x (Å)	y (Å)	z (Å)	Fx (eV/Å)	Fy (eV/Å)	Fz (eV/Å)
C1	0.326	1.075	3.452	6.612	2.017	3.188
C2	0.777	1.227	2.213	0.317	0.866	1.400
C3	2.110	1.783	1.680	-4.864	2.213	-1.319
C4	-0.294	0.925	1.357	6.486	4.117	-10.634
O5	0.321	-0.056	0.300	-2.353	-0.495	-0.316
C6	-0.590	-0.512	-0.755	17.781	-5.941	4.092
O7	-1.543	-0.058	-0.941	-14.690	6.269	-2.588
C8	0.205	-1.608	-1.534	-13.092	3.326	-4.372
C9	-0.464	-2.179	-2.632	4.883	-1.758	1.765
C10	-1.626	-1.916	-3.507	1.741	-2.611	-0.344
O11	-1.763	-2.593	-4.493	0.292	-0.388	-0.655
O12	-2.435	-1.007	-3.221	-2.966	3.805	3.340
H13	-0.582	0.706	3.783	-1.489	-0.614	0.378
H14	1.229	1.374	4.267	-2.991	-0.883	-1.575
H15	2.531	1.050	1.117	1.123	-1.748	-2.214
H16	2.786	2.047	2.361	2.298	0.809	3.371
H17	1.922	2.788	1.106	0.140	-2.136	0.545
H18	-1.107	0.612	1.644	-7.803	-3.849	3.692
H19	-0.641	1.828	0.627	1.027	-1.476	1.667
H20	1.052	-1.813	-1.261	8.829	-2.583	2.978
H21	0.193	-3.062	-3.003	-1.489	1.579	0.095
H22	-2.361	-0.682	-2.234	0.206	-0.518	-2.493